Computed tautomers (gas phase, 298.15 K, ±0.5 kcal/mol)

tautomer A	tautomer B	ΔH (A to B) (kcal/mol)	ΔG (A to B) (kcal/mol)
COC(O)=COC(O)C(=N)c1ccccc1	COC(=O)COC(=O)C(N)c1ccccc1	-45.2	-45.5
COC(=O)COC(O)=C(N)c1ccccc1	COC(=O)COC(=O)C(N)c1ccccc1	-20.7	-21.1
COC(=O)COC(O)C(=N)c1ccccc1	COC(=O)COC(=O)C(N)c1ccccc1	-17.1	-17.7
COC(O)=COC(=O)C(N)c1ccccc1	COC(=O)COC(=O)C(N)c1ccccc1	-27.4	-27.3
COCC1=NC(=Cc2ccccc2)C=CN1	COCc1nccc(Cc2ccccc2)n1	-11.2	-10.4
COCC1=NC=CC(=Cc2ccccc2)N1	COCc1nccc(Cc2ccccc2)n1	-9.7	-9.8
O=c1nnc(Cl)c[nH]1	Oc1ncc(Cl)nn1	-9.3	-8.8
O=c1ncc(Cl)n[nH]1	Oc1ncc(Cl)nn1	3.2	3.5
C=C(O)NCNC(O)=NCCC	CCCNC(=O)NCNC(C)=O	-45.6	-46.7
CCCNC(O)=NCN=C(C)O	CCCNC(=O)NCNC(C)=O	-27.5	-28.8
CCCNC(O)=NCNC(C)=O	CCCNC(=O)NCNC(C)=O	-13.0	-13.7
CCCN=C(O)NCN=C(C)O	CCCNC(=O)NCNC(C)=O	-34.1	-34.4
CC(C)C=C(O)N(C)CB(O)O	CC(C)CC(=O)N(C)CB(O)O	-26.1	-26.3
O=CCc1cccc(Cc2ccccc2)c1	OC=Cc1cccc(Cc2ccccc2)c1	4.9	5.7
NC1C=C(O)N(C(F)(F)F)CC1	NC1CCN(C(F)(F)F)C(=O)C1	-20.1	-20.1
C[Si](C)(C)c1cnn[nH]1	C[Si](C)(C)c1c[nH]nn1	1.8	1.8
C[Si](C)(C)c1cn[nH]n1	C[Si](C)(C)c1c[nH]nn1	3.5	3.5